Conformers, calculated (gas phase, atoms numbered as in the SMILES, hydrogens last, ±0.1 kcal/mol)

**C/N=C(/CN(C)C)C1CC1**

{"conformer": "1", "shape": "N2-C3-C4-N5 117°; C3-C4-N5-C6 169°; N2-C3-C8-C9 -113°", "delta_e_kcal_per_mol": 0.00}
{"conformer": "2", "shape": "N2-C3-C4-N5 122°; C3-C4-N5-C6 -69°; N2-C3-C8-C9 127°", "delta_e_kcal_per_mol": 2.12}
{"conformer": "3", "shape": "N2-C3-C4-N5 -103°; C3-C4-N5-C6 -72°; N2-C3-C8-C9 -141°", "delta_e_kcal_per_mol": 4.07}
{"conformer": "4", "shape": "N2-C3-C4-N5 -9°; C3-C4-N5-C6 70°; N2-C3-C8-C9 -63°", "delta_e_kcal_per_mol": 4.40}

**C/N=C(\CN(C)C)C1CCC1**

{"conformer": "1", "shape": "N2-C3-C4-N5 -132°; C3-C4-N5-C6 -170°; N2-C3-C8-C9 -116°", "delta_e_kcal_per_mol": 0.00}
{"conformer": "2", "shape": "N2-C3-C4-N5 -124°; C3-C4-N5-C6 68°; N2-C3-C8-C9 -9°", "delta_e_kcal_per_mol": 0.01}
{"conformer": "3", "shape": "N2-C3-C4-N5 64°; C3-C4-N5-C6 -176°; N2-C3-C8-C9 4°", "delta_e_kcal_per_mol": 0.10}
{"conformer": "4", "shape": "N2-C3-C4-N5 129°; C3-C4-N5-C6 168°; N2-C3-C8-C9 -79°", "delta_e_kcal_per_mol": 0.23}
{"conformer": "5", "shape": "N2-C3-C4-N5 -73°; C3-C4-N5-C6 -62°; N2-C3-C8-C9 -54°", "delta_e_kcal_per_mol": 1.37}

**C/N=C(\CN(C)C)OC(F)(F)F**

{"conformer": "1", "shape": "N2-C3-C4-N5 -64°; C3-C4-N5-C6 173°; N2-C3-O8-C9 0°; C3-O8-C9-F10 -61°", "delta_e_kcal_per_mol": 0.00}
{"conformer": "2", "shape": "N2-C3-C4-N5 114°; C3-C4-N5-C6 -66°; N2-C3-O8-C9 -7°; C3-O8-C9-F10 -177°", "delta_e_kcal_per_mol": 1.55}
{"conformer": "3", "shape": "N2-C3-C4-N5 103°; C3-C4-N5-C6 -61°; N2-C3-O8-C9 -2°; C3-O8-C9-F10 63°", "delta_e_kcal_per_mol": 1.78}

**C/N=C(/CN(C)C)c1ccc([N+](=O)[O-])cc1**

{"conformer": "1", "shape": "N2-C3-C4-N5 -108°; C3-C4-N5-C6 72°; N2-C3-C8-C9 121°; C10-C11-N12-O13 180°", "delta_e_kcal_per_mol": 0.00}
{"conformer": "2", "shape": "N2-C3-C4-N5 -125°; C3-C4-N5-C6 -168°; N2-C3-C8-C9 61°; C10-C11-N12-O13 -179°", "delta_e_kcal_per_mol": 0.21}
{"conformer": "3", "shape": "N2-C3-C4-N5 -128°; C3-C4-N5-C6 -169°; N2-C3-C8-C9 -125°; C10-C11-N12-O13 178°", "delta_e_kcal_per_mol": 0.23}
{"conformer": "4", "shape": "N2-C3-C4-N5 -119°; C3-C4-N5-C6 -166°; N2-C3-C8-C9 -112°; C10-C11-N12-O13 2°", "delta_e_kcal_per_mol": 0.31}
{"conformer": "5", "shape": "N2-C3-C4-N5 -109°; C3-C4-N5-C6 55°; N2-C3-C8-C9 -123°; C10-C11-N12-O13 1°", "delta_e_kcal_per_mol": 2.21}

**C/N=C(\CN(C)C)c1ccc([N+](=O)[O-])cc1**

{"conformer": "1", "shape": "N2-C3-C4-N5 113°; C3-C4-N5-C6 -67°; N2-C3-C8-C9 5°; C10-C11-N12-O13 179°", "delta_e_kcal_per_mol": 0.00}
{"conformer": "2", "shape": "N2-C3-C4-N5 116°; C3-C4-N5-C6 172°; N2-C3-C8-C9 178°; C10-C11-N12-O13 179°", "delta_e_kcal_per_mol": 0.05}
{"conformer": "3", "shape": "N2-C3-C4-N5 -63°; C3-C4-N5-C6 171°; N2-C3-C8-C9 -23°; C10-C11-N12-O13 -2°", "delta_e_kcal_per_mol": 0.62}
{"conformer": "4", "shape": "N2-C3-C4-N5 -72°; C3-C4-N5-C6 -66°; N2-C3-C8-C9 -154°; C10-C11-N12-O13 1°", "delta_e_kcal_per_mol": 1.18}

**C/N=C(\CN)B(O)O**

{"conformer": "1", "shape": "N2-C3-C4-N5 -163°; C3-C4-N5-H14 -163°; N2-C3-B6-O7 -177°; C3-B6-O7-H16 -4°; C3-B6-O8-H17 0°; hydrogen bond O7-H···N5 1.92 Å; hydrogen bond O8-H···N2 2.17 Å", "delta_e_kcal_per_mol": 0.00}
{"conformer": "2", "shape": "N2-C3-C4-N5 120°; C3-C4-N5-H14 59°; N2-C3-B6-O7 0°; C3-B6-O7-H16 0°; C3-B6-O8-H17 -178°; hydrogen bond O7-H···N2 2.19 Å", "delta_e_kcal_per_mol": 1.30}
{"conformer": "3", "shape": "N2-C3-C4-N5 -83°; C3-C4-N5-H14 -63°; N2-C3-B6-O7 177°; C3-B6-O7-H16 -179°; C3-B6-O8-H17 0°; hydrogen bond O8-H···N2 2.21 Å", "delta_e_kcal_per_mol": 2.12}
{"conformer": "4", "shape": "N2-C3-C4-N5 -97°; C3-C4-N5-H14 -63°; N2-C3-B6-O7 176°; C3-B6-O7-H16 -179°; C3-B6-O8-H17 1°; hydrogen bond O8-H···N2 2.21 Å", "delta_e_kcal_per_mol": 2.19}
{"conformer": "5", "shape": "N2-C3-C4-N5 80°; C3-C4-N5-H14 -69°; N2-C3-B6-O7 -2°; C3-B6-O7-H16 0°; C3-B6-O8-H17 180°; hydrogen bond O7-H···N2 2.20 Å", "delta_e_kcal_per_mol": 2.57}